Effects of one substituent, computed (gas phase)

Length of the C-C bond

substituent      molecule             length of the C-C bond (Å)
fluoromethyl     O=C(O)CCCCF          1.523
carboxymethyl    O=C(O)CCCCC(=O)O     1.527
acetyl           CC(=O)CCCC(=O)O      1.521
H                CCCC(=O)O            1.522
methylsulfonyl   CS(=O)(=O)CCCC(=O)O  1.527
formyl           O=CCCCC(=O)O         1.520
2-oxopropyl      CC(=O)CCCCC(=O)O     1.530
ethyl            CCCCCC(=O)O          1.521
methylthio       CSCCCC(=O)O          1.525
methoxycarbonyl  COC(=O)CCCC(=O)O     1.519
carbamoyl        NC(=O)CCCC(=O)O      1.521
benzyl           O=C(O)CCCCc1ccccc1   1.522
phenyl           O=C(O)CCCc1ccccc1    1.532
bromo            O=C(O)CCCBr          1.514
cyano            N#CCCCC(=O)O         1.531
dimethylamino    CN(C)CCCC(=O)O       1.523
allyl            C=CCCCCC(=O)O        1.522
acetoxy          CC(=O)OCCCC(=O)O     1.516

substituent    molecule                       length of the C-C bond (Å)
cyanomethyl    N#CCc1cccc(CCO)c1              1.502
mercapto       OCCc1cccc(S)c1                 1.503
cyclopropyl    OCCc1cccc(C2CC2)c1             1.504
ethynyl        C#Cc1cccc(CCO)c1               1.503
methoxymethyl  COCc1cccc(CCO)c1               1.503
propargyl      C#CCc1cccc(CCO)c1              1.503
formyl         O=Cc1cccc(CCO)c1               1.503
nitro          O=[N+]([O-])c1cccc(CCO)c1      1.502
vinyl          C=Cc1cccc(CCO)c1               1.503
amino          Nc1cccc(CCO)c1                 1.503
fluoro         OCCc1cccc(F)c1                 1.503
carbamoyl      NC(=O)c1cccc(CCO)c1            1.503
4-aminophenyl  Nc1ccc(-c2cccc(CCO)c2)cc1      1.503
sulfooxy       O=S(=O)(O)Oc1cccc(CCO)c1       1.503
carboxy        O=C(O)c1cccc(CCO)c1            1.503
phenyl         OCCc1cccc(-c2ccccc2)c1         1.503
aminomethyl    NCc1cccc(CCO)c1                1.503
azidocarbonyl  [N-]=[N+]=NC(=O)c1cccc(CCO)c1  1.503
phosphonooxy   O=P(O)(O)Oc1cccc(CCO)c1        1.503
acetoxy        CC(=O)Oc1cccc(CCO)c1           1.501

Length of the N-S bond

substituent    molecule                                     length of the N-S bond (Å)
hydroxy        CS(=O)(=O)c1cccc(S(=O)(=O)NCO)c1             1.636
carbamoyl      CS(=O)(=O)c1cccc(S(=O)(=O)NCC(N)=O)c1        1.635
ethyl          CCCNS(=O)(=O)c1cccc(S(C)(=O)=O)c1            1.626
formyl         CS(=O)(=O)c1cccc(S(=O)(=O)NCC=O)c1           1.638
ethynyl        C#CCNS(=O)(=O)c1cccc(S(C)(=O)=O)c1           1.634
methoxy        COCNS(=O)(=O)c1cccc(S(C)(=O)=O)c1            1.636
methylthio     CSCNS(=O)(=O)c1cccc(S(C)(=O)=O)c1            1.630
nitro          CS(=O)(=O)c1cccc(S(=O)(=O)NC[N+](=O)[O-])c1  1.651
isopropyl      CC(C)CNS(=O)(=O)c1cccc(S(C)(=O)=O)c1         1.625
chloro         CS(=O)(=O)c1cccc(S(=O)(=O)NCCl)c1            1.645
hydroxymethyl  CS(=O)(=O)c1cccc(S(=O)(=O)NCCO)c1            1.624
cyclopropyl    CS(=O)(=O)c1cccc(S(=O)(=O)NCC2CC2)c1         1.626
fluoro         CS(=O)(=O)c1cccc(S(=O)(=O)NCF)c1             1.641
vinyl          C=CCNS(=O)(=O)c1cccc(S(C)(=O)=O)c1           1.627
bromo          CS(=O)(=O)c1cccc(S(=O)(=O)NCBr)c1            1.641
cyano          CS(=O)(=O)c1cccc(S(=O)(=O)NCC#N)c1           1.644
methyl         CCNS(=O)(=O)c1cccc(S(C)(=O)=O)c1             1.627
acetyl         CC(=O)CNS(=O)(=O)c1cccc(S(C)(=O)=O)c1        1.636
H              CNS(=O)(=O)c1cccc(S(C)(=O)=O)c1              1.627
dimethylamino  CN(C)CNS(=O)(=O)c1cccc(S(C)(=O)=O)c1         1.617
aminomethyl    CS(=O)(=O)c1cccc(S(=O)(=O)NCCN)c1            1.628
carboxy        CS(=O)(=O)c1cccc(S(=O)(=O)NCC(=O)O)c1        1.635
mercapto       CS(=O)(=O)c1cccc(S(=O)(=O)NCS)c1             1.633
amino          CS(=O)(=O)c1cccc(S(=O)(=O)NCN)c1             1.628